A relaxed molecule: calculated positions (Å); atoms in no particular order

19
C10H8O
C -2.275 2.950 -0.027
C 1.168 -0.333 0.970
H -0.506 -3.287 -0.864
H -0.319 -1.088 -1.973
H 1.633 0.498 1.481
C -0.155 2.131 -0.885
H -1.595 1.077 0.434
C 0.779 1.173 -0.989
O -3.067 3.795 0.045
H 1.450 -1.699 2.597
C 0.674 -0.147 -0.323
C -0.035 -2.462 -0.348
C 0.462 -2.638 0.939
H -0.007 3.068 -1.404
C -1.376 1.987 -0.108
H 0.380 -3.599 1.427
C 0.072 -1.225 -0.973
C 1.064 -1.570 1.596
H 1.655 1.369 -1.595

SMILES: O=C=C/C=C\c1ccccc1